**Calculated binding of pairs of molecules (isolated molecules, best geometry found, against the relaxed molecules far apart, ±0.1 kcal/mol)**

pair: binding energy (kcal/mol); closest contact
[O-][N+]#C[C@@H]1CO1 with ethane (CC): 2.8; H···H 2.55 Å
CC#CCCBr with formaldehyde (C=O): 3.5; H···O 2.53 Å
CC(=S)C(C)C with bromomethane (CBr): 3.8; H···H 2.71 Å
N=C=NCF with hydrogen bromide (Br): 4.1; N···H 2.03 Å
C=C=C[SiH3] with fluorobenzene (Fc1ccccc1): 4.6; H···C 2.81 Å
C=C(C)CCBr with thiophene (c1ccsc1): 4.8; H···H 2.73 Å
CN(CBr)N=O with fluorobenzene (Fc1ccccc1): 5.1; H···F 2.61 Å
[SiH3]C[P@@H]CCl with ethanol (CCO): 5.1; H···H 2.56 Å
CC(C)[C@@H](C)O with pyrrole (c1cc[nH]c1): 6.9; O···H 1.92 Å
C[S@@](=O)/C=C/S with formamide (NC=O): 8.0; H···O 2.34 Å
N[C@@H](Cl)C(=O)O with acetic acid (CC(=O)O): 9.7; H···O 1.74 Å
C=CC[C@@H](O)Br with dimethylamine (CNC): 10.8; H···N 1.74 Å

17
[O-][N+]#C[C@@H]1CO1 and CC, binding energy 2.8 kcal/mol
O 2.80 1.04 -0.08
N 2.10 0.20 -0.57
C 1.44 -0.62 -1.07
C 0.50 -1.59 -1.58
C -0.95 -1.36 -1.47
O -0.28 -2.29 -0.61
H 0.87 -2.21 -2.38
H -1.60 -1.80 -2.21
H -1.29 -0.45 -0.98
C -0.71 1.68 0.91
C -0.19 0.58 1.82
H -0.54 2.67 1.35
H -0.21 1.68 -0.06
H -1.78 1.58 0.74
H -0.36 -0.41 1.39
H -0.68 0.61 2.79
H 0.88 0.69 1.99

17
CC#CCCBr and C=O, binding energy 3.5 kcal/mol
C -1.46 1.37 -2.02
C -1.07 0.77 -0.75
C -0.76 0.26 0.31
C -0.33 -0.31 1.58
C 0.99 0.31 2.03
Br 1.50 -0.39 3.76
H -2.10 2.23 -1.85
H -0.58 1.71 -2.57
H -2.00 0.66 -2.63
H -1.09 -0.14 2.34
H -0.20 -1.39 1.49
H 0.90 1.38 2.14
H 1.79 0.06 1.35
C 1.09 -1.63 -1.30
O 1.84 -1.79 -0.38
H 1.28 -0.87 -2.08
H 0.18 -2.23 -1.42

21
CC(=S)C(C)C and CBr, binding energy 3.8 kcal/mol
C 0.93 1.01 -1.17
C -0.42 0.50 -0.75
S -1.52 1.45 -0.04
C -0.64 -0.98 -1.00
C -0.23 -1.74 0.27
C -2.06 -1.33 -1.40
H 1.01 0.93 -2.26
H 1.07 2.05 -0.88
H 1.71 0.40 -0.74
H 0.05 -1.27 -1.80
H -0.29 -2.81 0.09
H 0.78 -1.49 0.59
H -0.91 -1.48 1.08
H -2.14 -2.40 -1.59
H -2.36 -0.79 -2.31
H -2.76 -1.06 -0.61
C 1.43 1.94 2.54
Br 2.71 0.51 2.25
H 1.97 2.88 2.44
H 1.03 1.82 3.53
H 0.65 1.86 1.79